Conformers (computed, gas phase, atoms numbered as in the SMILES, hydrogens last, from a machine-learned potential, ±0.1 kcal/mol)

CS[C@@H]1CCC[C@@H]1N

conformer  shape                                  ΔE (kcal/mol)
1          C1-S2-C3-C4 -171°; C6-C7-N8-H20 -166°  0.00
2          C1-S2-C3-C4 -152°; C6-C7-N8-H20 66°    1.28
3          C1-S2-C3-C4 -60°; C6-C7-N8-H20 71°     1.45
4          C1-S2-C3-C4 33°; C6-C7-N8-H20 179°     1.65
5          C1-S2-C3-C4 -81°; C6-C7-N8-H20 55°     2.01

CS[C@@H]1CCC[C@H]1N

conformer  shape                                  ΔE (kcal/mol)
1          C1-S2-C3-C4 64°; C6-C7-N8-H20 170°     0.00
2          C1-S2-C3-C4 -72°; C6-C7-N8-H20 -69°    0.06
3          C1-S2-C3-C4 -66°; C6-C7-N8-H20 178°    0.25
4          C1-S2-C3-C4 -174°; C6-C7-N8-H20 -179°  0.44
5          C1-S2-C3-C4 -147°; C6-C7-N8-H20 -173°  0.53

CS[C@@H]1CCC[C@H]1NC(C)=O

conformer  shape                                                     ΔE (kcal/mol)
1          C1-S2-C3-C4 -168°; C6-C7-N8-C9 -166°; C7-N8-C9-C10 -180°  0.00
2          C1-S2-C3-C4 70°; C6-C7-N8-C9 -76°; C7-N8-C9-C10 -169°     0.46
3          C1-S2-C3-C4 -71°; C6-C7-N8-C9 59°; C7-N8-C9-C10 175°      0.68
4          C1-S2-C3-C4 -70°; C6-C7-N8-C9 -70°; C7-N8-C9-C10 -174°    0.91
5          C1-S2-C3-C4 -166°; C6-C7-N8-C9 56°; C7-N8-C9-C10 -176°    1.48

CS[C@@H]1CCC[C@H]1OP(=O)(O)O

conformer  shape                                                                                           ΔE (kcal/mol)
1          C1-S2-C3-C4 68°; C6-C7-O8-P9 -153°; C7-O8-P9-O10 30°; O8-P9-O11-H24 -105°; O8-P9-O12-H25 61°    0.00
2          C1-S2-C3-C4 65°; C6-C7-O8-P9 -153°; C7-O8-P9-O10 27°; O8-P9-O11-H24 72°; O8-P9-O12-H25 62°      0.58
3          C1-S2-C3-C4 -97°; C6-C7-O8-P9 172°; C7-O8-P9-O10 -80°; O8-P9-O11-H24 -83°; O8-P9-O12-H25 137°   1.59
4          C1-S2-C3-C4 -73°; C6-C7-O8-P9 -151°; C7-O8-P9-O10 40°; O8-P9-O11-H24 -108°; O8-P9-O12-H25 67°   2.40
5          C1-S2-C3-C4 -168°; C6-C7-O8-P9 -169°; C7-O8-P9-O10 27°; O8-P9-O11-H24 170°; O8-P9-O12-H25 -95°  3.14